Electron affinities of radicals, calculated (gas phase, 298.15 K, ±0.02 eV)

| radical | anion | electron affinity (eV) |
| --- | --- | --- |
| COc1ccnc(C([NH])=O)c1 | COc1ccnc(C([NH-])=O)c1 | 2.961 |
| COc1ccnc(C[O])c1 | COc1ccnc(C[O-])c1 | 2.228 |
| COc1ccnc([N]C(C)=O)c1 | COc1ccnc([N-]C(C)=O)c1 | 2.975 |
| [CH2]C(=O)Nc1cc(OC)ccn1 | [CH2-]C(=O)Nc1cc(OC)ccn1 | 2.064 |
| [CH2]C(=O)Oc1cc(OC)ccn1 | [CH2-]C(=O)Oc1cc(OC)ccn1 | 2.336 |